## Calculated electron affinities of radicals (isolated molecules, 298.15 K, from a machine-learned potential, ±2 kJ/mol)

radical	anion	electron affinity (kJ/mol)
[CH2]C(=O)OCCC(=C)C	C=C(C)CCOC([CH2-])=O	178
[CH2]C(=O)OCCBr	[CH2-]C(=O)OCCBr	201
[CH2]C(=O)OCCC(F)(F)F	[CH2-]C(=O)OCCC(F)(F)F	201